Bonds broken and formed (computed, gas phase, 298.15 K, bond dissociation enthalpies in kJ/mol, ±3 kJ/mol)

CC(=O)CC(=O)c1cccc(C#N)c1 + hydrogen fluoride (F) -> CC(=O)CC(=O)c1cccc(F)c1 + hydrogen cyanide (C#N)
Broken: C-C in CC(=O)CC(=O)c1cccc(C#N)c1 554.7, F-H in hydrogen fluoride (F) 570.3
Formed: C-F in CC(=O)CC(=O)c1cccc(F)c1 527.9, C-H in hydrogen cyanide (C#N) 528.3
ΔH = 1125.0 - 1056.2 = 68.8 kJ/mol